## Conformers (calculated, gas phase, atoms numbered as in the SMILES, hydrogens last, machine-learned potential, ±0.1 kcal/mol)

### C=C(/C=C/C(=O)OC)CN

{"conformer": "1", "shape": "C1-C2-C3-C4 -180°; C3-C4-C5-O6 0°; C4-C5-O7-C8 180°; C1-C2-C9-N10 0°; C2-C9-N10-H20 59°", "delta_e_kcal_per_mol": 0.00}
{"conformer": "2", "shape": "C1-C2-C3-C4 179°; C3-C4-C5-O6 1°; C4-C5-O7-C8 -180°; C1-C2-C9-N10 -115°; C2-C9-N10-H20 179°", "delta_e_kcal_per_mol": 0.50}
{"conformer": "3", "shape": "C1-C2-C3-C4 175°; C3-C4-C5-O6 179°; C4-C5-O7-C8 179°; C1-C2-C9-N10 107°; C2-C9-N10-H20 -58°", "delta_e_kcal_per_mol": 0.97}
{"conformer": "4", "shape": "C1-C2-C3-C4 179°; C3-C4-C5-O6 -177°; C4-C5-O7-C8 180°; C1-C2-C9-N10 -114°; C2-C9-N10-H20 63°", "delta_e_kcal_per_mol": 1.23}
{"conformer": "5", "shape": "C1-C2-C3-C4 -176°; C3-C4-C5-O6 0°; C4-C5-O7-C8 179°; C1-C2-C9-N10 -105°; C2-C9-N10-H20 -57°", "delta_e_kcal_per_mol": 1.48}

### CC(C)[C@H]1Cc2c(Br)ncnc2[C@H](C#N)[C@]1(NO)[C@@H](C)N

{"conformer": "1", "shape": "C1-C2-C4-C5 -62°; C13-C16-N17-O18 -38°; C16-N17-O18-H35 -70°; C13-C16-C19-C20 -68°; C16-C19-N21-H40 -87°; hydrogen bond O18-H···N21 1.98 Å", "delta_e_kcal_per_mol": 0.00}
{"conformer": "2", "shape": "C1-C2-C4-C5 80°; C13-C16-N17-O18 39°; C16-N17-O18-H35 130°; C13-C16-C19-C20 -84°; C16-C19-N21-H40 154°; hydrogen bond N17-H···N21 2.26 Å", "delta_e_kcal_per_mol": 0.13}
{"conformer": "3", "shape": "C1-C2-C4-C5 -44°; C13-C16-N17-O18 -54°; C16-N17-O18-H35 -135°; C13-C16-C19-C20 -84°; C16-C19-N21-H40 67°; hydrogen bond N21-H···O18 2.22 Å", "delta_e_kcal_per_mol": 1.96}
{"conformer": "4", "shape": "C1-C2-C4-C5 69°; C13-C16-N17-O18 -52°; C16-N17-O18-H35 -130°; C13-C16-C19-C20 33°; C16-C19-N21-H40 28°", "delta_e_kcal_per_mol": 2.44}
{"conformer": "5", "shape": "C1-C2-C4-C5 85°; C13-C16-N17-O18 -41°; C16-N17-O18-H35 -119°; C13-C16-C19-C20 -176°; C16-C19-N21-H40 -159°", "delta_e_kcal_per_mol": 2.77}

### CC(C)[C@H]1Cc2c(Br)ncnc2[C@H](C#N)[C@@]1(NO)[C@@H](C)N

{"conformer": "1", "shape": "C1-C2-C4-C5 52°; C13-C16-N17-O18 51°; C16-N17-O18-H35 140°; C13-C16-C19-C20 -154°; C16-C19-N21-H40 -73°", "delta_e_kcal_per_mol": 0.00}
{"conformer": "2", "shape": "C1-C2-C4-C5 88°; C13-C16-N17-O18 64°; C16-N17-O18-H35 -124°; C13-C16-C19-C20 -153°; C16-C19-N21-H40 168°", "delta_e_kcal_per_mol": 0.01}
{"conformer": "3", "shape": "C1-C2-C4-C5 87°; C13-C16-N17-O18 -91°; C16-N17-O18-H35 107°; C13-C16-C19-C20 -66°; C16-C19-N21-H40 -78°", "delta_e_kcal_per_mol": 0.85}
{"conformer": "4", "shape": "C1-C2-C4-C5 92°; C13-C16-N17-O18 46°; C16-N17-O18-H35 130°; C13-C16-C19-C20 55°; C16-C19-N21-H40 171°", "delta_e_kcal_per_mol": 0.97}
{"conformer": "5", "shape": "C1-C2-C4-C5 179°; C13-C16-N17-O18 45°; C16-N17-O18-H35 -120°; C13-C16-C19-C20 -59°; C16-C19-N21-H40 161°", "delta_e_kcal_per_mol": 2.79}

### CC#C/C=C(/O)CCF

{"conformer": "1", "shape": "C4-C5-O6-H14 166°; C4-C5-C7-C8 -121°; C5-C7-C8-F9 -65°", "delta_e_kcal_per_mol": 0.00}
{"conformer": "2", "shape": "C4-C5-O6-H14 -1°; C4-C5-C7-C8 105°; C5-C7-C8-F9 178°", "delta_e_kcal_per_mol": 0.91}
{"conformer": "3", "shape": "C4-C5-O6-H14 -2°; C4-C5-C7-C8 79°; C5-C7-C8-F9 62°", "delta_e_kcal_per_mol": 1.78}
{"conformer": "4", "shape": "C4-C5-O6-H14 -171°; C4-C5-C7-C8 -92°; C5-C7-C8-F9 -174°", "delta_e_kcal_per_mol": 2.48}
{"conformer": "5", "shape": "C4-C5-O6-H14 0°; C4-C5-C7-C8 0°; C5-C7-C8-F9 180°", "delta_e_kcal_per_mol": 3.24}

18
CC#C/C=C(/O)CCF conformer 1, 0.00 kcal/mol
C -0.396 -3.367 -1.452
C -0.692 -2.206 -0.617
C -0.943 -1.247 0.076
C -1.261 -0.144 0.915
C -0.683 1.063 0.800
O -1.090 2.061 1.631
C 0.365 1.407 -0.210
C 1.658 1.884 0.412
F 1.436 3.100 1.076
H -1.280 -3.685 -2.001
H 0.384 -3.133 -2.175
H -0.054 -4.203 -0.845
H -2.012 -0.278 1.681
H -0.452 2.780 1.589
H 0.574 0.525 -0.814
H -0.009 2.190 -0.875
H 2.035 1.181 1.153
H 2.418 2.072 -0.343

18
CC#C/C=C(/O)CCF conformer 2, 0.91 kcal/mol
C 0.435 3.376 1.017
C 0.593 2.171 0.208
C 0.721 1.168 -0.454
C 0.879 0.002 -1.252
C 0.514 -1.224 -0.842
O 0.651 -2.337 -1.618
C -0.110 -1.544 0.474
C -1.590 -1.827 0.309
F -2.130 -2.164 1.542
H -0.136 4.131 0.480
H -0.092 3.148 1.942
H 1.404 3.801 1.275
H 1.317 0.122 -2.237
H 1.020 -2.086 -2.469
H 0.375 -2.425 0.894
H 0.026 -0.706 1.154
H -2.115 -0.945 -0.055
H -1.761 -2.661 -0.369

18
CC#C/C=C(/O)CCF conformer 3, 1.78 kcal/mol
C -2.891 1.789 -0.114
C -1.477 1.500 0.111
C -0.305 1.268 0.300
C 1.075 1.009 0.520
C 1.573 -0.238 0.587
O 2.887 -0.506 0.797
C 0.757 -1.480 0.421
C 0.475 -1.792 -1.034
F 1.663 -2.027 -1.709
H -3.210 1.437 -1.093
H -3.072 2.861 -0.064
H -3.511 1.307 0.640
H 1.739 1.859 0.630
H 3.373 0.322 0.848
H 1.286 -2.315 0.879
H -0.201 -1.353 0.924
H -0.024 -0.954 -1.519
H -0.138 -2.688 -1.124

18
CC#C/C=C(/O)CCF conformer 4, 2.48 kcal/mol
C -0.616 1.810 2.929
C -0.903 1.213 1.629
C -1.147 0.721 0.551
C -1.446 0.164 -0.722
C -0.670 -0.762 -1.304
O -1.002 -1.195 -2.556
C 0.592 -1.303 -0.712
C 1.786 -0.493 -1.183
F 2.954 -1.085 -0.726
H -1.282 1.414 3.694
H 0.409 1.602 3.231
H -0.746 2.890 2.892
H -2.325 0.510 -1.249
H -0.448 -1.943 -2.788
H 0.537 -1.262 0.374
H 0.730 -2.347 -1.005
H 1.839 -0.452 -2.271
H 1.740 0.519 -0.785